Reaction energies (calculated, gas phase, 298.15 K, ±2 to 6 kJ/mol):

| reaction | ΔH (kJ/mol) | Gibbs energy of reaction (kJ/mol) | log10 K |
| --- | --- | --- | --- |
| C=CN(c1ccccn1)C1CCNc2nnoc21 + hydrogen chloride (Cl) = ClCCN(c1ccccn1)C1CCNc2nnoc21 | -47.4 | -3.5 | 0.6 |
| C=CN(c1ccccn1)C1CCNc2nnoc21 + chlorine (ClCl) = C=CN(c1ccc(Cl)cn1)C1CCNc2nnoc21 + hydrogen chloride (Cl) | -116.7 | -114.3 | 20.0 |
| C=CN(c1ccccn1)C1CCNc2nnoc21 + 1,3-butadiene (C=CC=C) = C1=CCC(N(c2ccccn2)C2CCNc3nnoc32)CC1 | -146.0 | -83.7 | 14.7 |
| C=CN(c1ccccn1)C1CCNc2nnoc21 + nitric acid (O[N+](=O)[O-]) = C=CN(c1ncccc1[N+](=O)[O-])C1CCNc2nnoc21 + water (O) | -97.4 | -90.4 | 15.8 |
| C=CN(c1ccccn1)C1CCNc2nnoc21 + chlorine (ClCl) = C=CN(c1ccccn1)C1(Cl)CCNc2nnoc21 + hydrogen chloride (Cl) | -111.0 | -108.2 | 19.0 |
| C=CN(c1ccccn1)C1CCNc2nnoc21 + hydrogen chloride (Cl) = CC(Cl)N(c1ccccn1)C1CCNc2nnoc21 | -60.7 | -15.2 | 2.7 |
| C=CN(c1ccccn1)C1CCNc2nnoc21 + chlorine (ClCl) = C=CN(c1cc(Cl)ccn1)C1CCNc2nnoc21 + hydrogen chloride (Cl) | -122.2 | -119.1 | 20.9 |
| C=CN(c1ccccn1)C1CCNc2nnoc21 + hydrogen ([H][H]) = CCN(c1ccccn1)C1CCNc2nnoc21 | -115.1 | -79.5 | 13.9 |
| C=CN(c1cnc(NC)c(OC)n1)C(F)(F)c1nnc(N(C)C)[nH]1 + water (O) = CNc1ncc(N(CCO)C(F)(F)c2nnc(N(C)C)[nH]2)nc1OC | -33.3 | 19.7 | -3.5 |
| C=CN(c1cnc(NC)c(OC)n1)C(F)(F)c1nnc(N(C)C)[nH]1 + methane (C) = C=CN(c1cnc(NC)c(OC)n1)C(F)F + Cc1nnc(N(C)C)[nH]1 | 13.1 | -4.1 | 0.7 |
| C=CN(c1cnc(NC)c(OC)n1)C(F)(F)c1nnc(N(C)C)[nH]1 + chlorine (ClCl) = C=CN(c1cnc(NCCl)c(OC)n1)C(F)(F)c1nnc(N(C)C)[nH]1 + hydrogen chloride (Cl) | -123.7 | -115.9 | 20.3 |
| C=CN(c1cnc(NC)c(OC)n1)C(F)(F)c1nnc(N(C)C)[nH]1 + hydrogen chloride (Cl) = CNc1ncc(N(CCCl)C(F)(F)c2nnc(N(C)C)[nH]2)nc1OC | -39.6 | 6.4 | -1.1 |
| C=CN(c1cnc(NC)c(OC)n1)C(F)(F)c1nnc(N(C)C)[nH]1 + hydrogen bromide (Br) = CNc1ncc(N(C(C)Br)C(F)(F)c2nnc(N(C)C)[nH]2)nc1OC | -69.9 | -24.7 | 4.3 |
| C=CN(c1cnc(NC)c(OC)n1)C(F)(F)c1nnc(N(C)C)[nH]1 + hydrogen ([H][H]) = CCN(c1cnc(NC)c(OC)n1)C(F)(F)c1nnc(N(C)C)[nH]1 | -111.3 | -75.2 | 13.2 |
| C=CN(c1cnc(NC)c(OC)n1)C(F)(F)c1nnc(N(C)C)[nH]1 + 1,3-butadiene (C=CC=C) = CNc1ncc(N(C2CC=CCC2)C(F)(F)c2nnc(N(C)C)[nH]2)nc1OC | -152.2 | -88.1 | 15.4 |
| C=CN(c1cnc(NC)c(OC)n1)C(F)(F)c1nnc(N(C)C)[nH]1 + chlorine (ClCl) = C=CN(c1nc(OC)c(NC)nc1Cl)C(F)(F)c1nnc(N(C)C)[nH]1 + hydrogen chloride (Cl) | -112.4 | -110.9 | 19.4 |
| C=CN1C(CC)SC(N)(B(O)O)C1C + water (O) = CCC1SC(N)(B(O)O)C(C)N1CCO | -14.0 | 34.6 | -6.1 |
| C=CN1C(CC)SC(N)(B(O)O)C1C + hydrogen chloride (Cl) = CCC1SC(N)(B(O)O)C(C)N1CCCl | -16.9 | 26.4 | -4.6 |
| C=CN1C(CC)SC(N)(B(O)O)C1C + bromine (BrBr) = CCC1SC(N)(B(O)O)C(C)N1C(Br)CBr | -93.2 | -46.1 | 8.1 |
| C=CN1C(CC)SC(N)(B(O)O)C1C + hydrogen bromide (Br) = CCC1SC(N)(B(O)O)C(C)N1CCBr | -39.8 | 5.7 | -1.0 |
| C=CN1C(CC)SC(N)(B(O)O)C1C + 1,3-butadiene (C=CC=C) = CCC1SC(N)(B(O)O)C(C)N1C1CC=CCC1 | -119.7 | -57.5 | 10.1 |
| C=CN1C(CC)SC(N)(B(O)O)C1C + hydrogen ([H][H]) = CCC1SC(N)(B(O)O)C(C)N1CC | -101.7 | -64.8 | 11.3 |
| C=CN1C(CC)SC(N)(B(O)O)C1C + water (O) = CCC1SC(N)(B(O)O)C(C)N1C(C)O | -26.6 | 22.6 | -4.0 |
| C=CN1C(CC)SC(N)(B(O)O)C1C + chlorine (ClCl) = C=CN1C(CC)SC(N)(B(O)O)C1(C)Cl + hydrogen chloride (Cl) | -124.0 | -120.0 | 21.0 |
| C=CN1CCCC1NC + hydrogen ([H][H]) = CCN1CCCC1NC | -101.2 | -67.1 | 11.8 |
| C=CN1CCCC1NC + water (O) = CNC1CCCN1C(C)O | -49.2 | -0.4 | 0.1 |
| C=CN1CCCC1NC + hydrogen chloride (Cl) = CNC1CCCN1C(C)Cl | -72.3 | -27.9 | 4.9 |
| C=CN1CCCC1NC + 1,3-butadiene (C=CC=C) = CNC1CCCN1C1CC=CCC1 | -141.1 | -77.9 | 13.6 |
| C=CN1CCCC1NC + hydrogen chloride (Cl) = CNC1CCCN1CCCl | -35.4 | 5.3 | -0.9 |
| C=CN1CCCC1NC + chlorine (ClCl) = C=CN1CCCC1(Cl)NC + hydrogen chloride (Cl) | -158.4 | -159.3 | 27.9 |
| C=CN1CCCC1NC + water (O) = CNC1CCCN1CCO | -18.0 | 27.6 | -4.8 |
| C=CN1CCCC1NC + hydrogen bromide (Br) = CNC1CCCN1CCBr | -45.0 | -3.7 | 0.7 |
| C=CN1CCCCC1(Oc1n[nH]nc1O)S(C)(=O)=O + hydrogen chloride (Cl) = CC(Cl)N1CCCCC1(Oc1n[nH]nc1O)S(C)(=O)=O | -52.4 | -8.1 | 1.4 |
| C=CN1CCCCC1(Oc1n[nH]nc1O)S(C)(=O)=O + bromine (BrBr) = CS(=O)(=O)C1(Oc2n[nH]nc2O)CCCCN1C(Br)CBr | -100.3 | -50.1 | 8.8 |
| C=CN1CCCCC1(Oc1n[nH]nc1O)S(C)(=O)=O + chlorine (ClCl) = C=CN1CCC(Cl)CC1(Oc1n[nH]nc1O)S(C)(=O)=O + hydrogen chloride (Cl) | -141.0 | -137.9 | 24.2 |
| C=CN1CCCCC1(Oc1n[nH]nc1O)S(C)(=O)=O + water (O) = CC(O)N1CCCCC1(Oc1n[nH]nc1O)S(C)(=O)=O | -55.6 | -8.3 | 1.5 |
| C=CN1CCCCC1(Oc1n[nH]nc1O)S(C)(=O)=O + chlorine (ClCl) = C=CN1CCCC(Cl)C1(Oc1n[nH]nc1O)S(C)(=O)=O + hydrogen chloride (Cl) | -95.9 | -96.6 | 16.9 |
| C=CN1CCCCC1(Oc1n[nH]nc1O)S(C)(=O)=O + hydrogen bromide (Br) = CS(=O)(=O)C1(Oc2n[nH]nc2O)CCCCN1CCBr | -45.7 | 0.9 | -0.2 |
| C=CN1CCCCC1(Oc1n[nH]nc1O)S(C)(=O)=O + hydrogen chloride (Cl) = CS(=O)(=O)C1(Oc2n[nH]nc2O)CCCCN1CCCl | -48.6 | -3.5 | 0.6 |
| C=CN1CCCCC1(Oc1n[nH]nc1O)S(C)(=O)=O + water (O) = CS(=O)(=O)C1(Oc2n[nH]nc2O)CCCCN1CCO | -30.5 | 19.2 | -3.4 |